Proton affinities (computed, gas phase, 298.15 K, from a machine-learned potential, ±0.5 kcal/mol)

CNc1cc(C=O)ccc1C(N)=O:

ion formed,atom,proton affinity (kcal/mol)
C[NH2+]c1cc(C=O)ccc1C(N)=O,N,222.0
CNc1cc(C=O)ccc1C(N)=[OH+],O,209.7
CNc1cc(C=[OH+])ccc1C(N)=O,O,203.7

C=CCC(CC(C)=O)=NO:

ion formed,atom,proton affinity (kcal/mol)
C=CCC(CC(C)=O)=[NH+]O,N,217.9

CCc1cc(SC)on1:

ion formed,atom,proton affinity (kcal/mol)
CCc1cc(SC)o[nH+]1,N,215.6
CCc1cc([SH+]C)on1,S,189.5

c1ccc(N2CCOC(C3CC3)C2)cc1:

ion formed,atom,proton affinity (kcal/mol)
c1ccc([NH+]2CCOC(C3CC3)C2)cc1,N,226.9
c1ccc(N2CC[OH+]C(C3CC3)C2)cc1,O,202.5

ON=CC(F)(F)F:

ion formed,atom,proton affinity (kcal/mol)
O[NH+]=CC(F)(F)F,N,181.4
[OH2+]N=CC(F)(F)F,O,160.1

CO[SiH2]Cl:

ion formed,atom,proton affinity (kcal/mol)
C[OH+][SiH2]Cl,O,182.2